Reaction enthalpies from bond strengths (computed, gas phase, 298.15 K, bond dissociation enthalpies in kcal/mol, machine-learned potential, ±0.5 kcal/mol)

COCN(C)C=CN + water, O → hydroxylamine, NO + C=CN(C)COC
Broken: N-C in COCN(C)C=CN 99.6, O-H in water, O 118.6
Formed: N-O in hydroxylamine, NO 63.6, C-H in C=CN(C)COC 113.1
ΔH = 218.2 - 176.7 = 41.5 kcal/mol

CSSCCF + chloromethane, CCl → fluoromethane, CF + CSSCCCl
Broken: F-C in CSSCCF 111.3, C-Cl in chloromethane, CCl 83.6
Formed: F-C in fluoromethane, CF 110.3, C-Cl in CSSCCCl 83.7
ΔH = 194.9 - 194.0 = 0.9 kcal/mol

CC(=O)c1ncncn1 + chloromethane, CCl → Cc1ncncn1 + acetyl chloride, CC(=O)Cl
Broken: C-C in CC(=O)c1ncncn1 89.3, C-Cl in chloromethane, CCl 83.6
Formed: C-C in Cc1ncncn1 103.1, C-Cl in acetyl chloride, CC(=O)Cl 84.2
ΔH = 172.9 - 187.3 = -14.4 kcal/mol